**Isomers (computed, gas phase, 298.15 K, machine-learned potential, ±0.8 kJ/mol)**

C4H6ClNO2:

isomer: relative enthalpy (kJ/mol)
N[C@H](O)/C=C/C(=O)Cl: 0
N[C@H](O)/C=C\C(=O)Cl: 3

C8H12FNO:

CC(=O)N/C=C\[C@H]1C[C@H]1CF: 9
CC(=O)N/C=C/[C@H]1C[C@H]1CF: 15
CC(=O)N/C=C\[C@H]1C[C@@H]1CF: 0
CC(=O)N/C=C/[C@H]1C[C@@H]1CF: 14